Reaction energies (calculated, isolated molecules, 298.15 K, machine-learned potential, ±0.8 kcal/mol):

reaction	reaction enthalpy (kcal/mol)
OB(O)C1=CC1c1ccc(Cl)cc1 + chlorine, ClCl → OB(O)C1=CC1(Cl)c1ccc(Cl)cc1 + hydrogen chloride, Cl	-32.1
OB(O)C1=CC1c1ccc(Cl)cc1 + bromine, BrBr → OB(O)C1(Br)C(Br)C1c1ccc(Cl)cc1	-43.6
OB(O)C1=CC1c1ccc(Cl)cc1 + water, O → OB(O)C1(O)CC1c1ccc(Cl)cc1	-29.6
OB(O)C1=CC1c1ccc(Cl)cc1 + hydrogen bromide, Br → OB(O)C1C(Br)C1c1ccc(Cl)cc1	-33.4
OB(O)C1=CC1c1ccc(Cl)cc1 + chlorine, ClCl → OB(O)C1=CC1c1ccc(Cl)cc1Cl + hydrogen chloride, Cl	-29.2
OB(O)C1=CC1c1ccc(Cl)cc1 + nitric acid, O[N+](=O)[O-] → O=[N+]([O-])c1cc(C2C=C2B(O)O)ccc1Cl + water, O	-23.6
OB(O)C1=CC1c1ccc(Cl)cc1 + hydrogen chloride, Cl → OB(O)C1C(Cl)C1c1ccc(Cl)cc1	-32.7
OB(O)C1=CC1c1ccc(Cl)cc1 + hydrogen, [H][H] → OB(O)C1CC1c1ccc(Cl)cc1	-49.1